**Conformers of C[C@@H]1C[C@](N)(C(=O)O)NC[C@@H]1[C@@H](CF)Oc1cccc(F)c1 (calculated, isolated molecules, atoms numbered as in the SMILES, hydrogens last, machine-learned potential, ±0.4 kJ/mol)**

| conformer | shape | relative energy (kJ/mol) |
| --- | --- | --- |
| 1 | C3-C4-N5-H29 -61°; C3-C4-C6-O7 87°; C4-C6-O8-H31 -7°; C10-C11-C12-C13 40°; C11-C12-C13-F14 49°; C1 on C2 equatorial; N5 on C4 axial; C6 on C4 equatorial; C12 on C11 axial; hydrogen bond O8-H···N9 1.97 Å | 0.0 |
| 2 | C3-C4-N5-H29 175°; C3-C4-C6-O7 31°; C4-C6-O8-H31 7°; C10-C11-C12-C13 61°; C11-C12-C13-F14 -85°; C1 on C2 axial; N5 on C4 equatorial; C6 on C4 axial; C12 on C11 equatorial; hydrogen bond O8-H···N9 1.92 Å | 10.6 |
| 3 | C3-C4-N5-H29 -171°; C3-C4-C6-O7 17°; C4-C6-O8-H31 -179°; C10-C11-C12-C13 109°; C11-C12-C13-F14 59°; C1 on C2 equatorial; N5 on C4 axial; C6 on C4 equatorial; C12 on C11 axial | 14.5 |
| 4 | C3-C4-N5-H29 61°; C3-C4-C6-O7 49°; C4-C6-O8-H31 -175°; C10-C11-C12-C13 -178°; C11-C12-C13-F14 -59°; C1 on C2 axial; N5 on C4 equatorial; C6 on C4 axial; C12 on C11 equatorial | 14.7 |
| 5 | C3-C4-N5-H29 -55°; C3-C4-C6-O7 -158°; C4-C6-O8-H31 176°; C10-C11-C12-C13 138°; C11-C12-C13-F14 -172°; C1 on C2 equatorial; N5 on C4 axial; C6 on C4 equatorial; C12 on C11 axial | 16.0 |